# Computed electron affinities of radicals (gas phase, 298.15 K, ±1.9 kJ/mol)

radical: anion, electron affinity (kJ/mol)
- Fc1cnc([S])nc1: Fc1cnc([S-])nc1, 278.4
- Fc1ncc([S])cn1: Fc1ncc([S-])cn1, 289.7
- N#Cc1cnc(C([O])=O)nc1: N#Cc1cnc(C(=O)[O-])nc1, 399.0